Conformers of C=C(C)CC(=N)OCS(C)(=O)=O (calculated, gas phase, atoms numbered as in the SMILES, hydrogens last, ±0.4 kJ/mol)

conformer  shape                                                                                       energy above the lowest (kJ/mol)
1          C1-C2-C4-C5 104°; C2-C4-C5-N6 -22°; C4-C5-O7-C8 180°; C5-O7-C8-S9 -98°; O7-C8-S9-C10 70°    0.0
2          C1-C2-C4-C5 117°; C2-C4-C5-N6 113°; C4-C5-O7-C8 168°; C5-O7-C8-S9 -101°; O7-C8-S9-C10 -56°  0.2
3          C1-C2-C4-C5 -103°; C2-C4-C5-N6 99°; C4-C5-O7-C8 174°; C5-O7-C8-S9 -98°; O7-C8-S9-C10 67°    0.5
4          C1-C2-C4-C5 119°; C2-C4-C5-N6 117°; C4-C5-O7-C8 179°; C5-O7-C8-S9 -180°; O7-C8-S9-C10 58°   6.0
5          C1-C2-C4-C5 121°; C2-C4-C5-N6 117°; C4-C5-O7-C8 -177°; C5-O7-C8-S9 81°; O7-C8-S9-C10 -107°  6.0